Vibrations (calculated, gas phase, harmonic)

**O=Cc1ccc(C=O)nc1, C7H5NO2**

Harmonic vibrations (cm^-1): 75, 114, 159, 188, 257, 302, 370, 424, 478, 558, 638, 672, 745, 806, 863, 871, 952, 1009, 1025, 1030, 1040, 1126, 1229, 1252, 1288, 1318, 1385, 1398, 1440, 1517, 1613, 1642, 1758, 1763, 2950, 2990, 3164, 3204, 3220
Zero-point energy: 2.903 eV
Entropy at 298.15 K (vibrations below 60 cm^-1 counted as 60): 379.0 J/(mol K)
Rotational constants (GHz): 4.593, 0.735, 0.634

**OC[C@@H]1CO[C@H](c2ccccc2)C1, C11H14O2**

Harmonic vibrations (cm^-1): 21, 32, 114, 138, 166, 228, 275, 307, 372, 394, 408, 447, 483, 511, 612, 626, 655, 710, 757, 771, 817, 827, 860, 921, 935, 967, 970, 990, 1004, 1007, 1018, 1025, 1044, 1053, 1096, 1108, 1118, 1148, 1174, 1200, 1205, 1222, 1242, 1243, 1290, 1316, 1318, 1341, 1352, 1359, 1378, 1390, 1402, 1453, 1484, 1496, 1518, 1528, 1536, 1633, 1658, 2981, 2997, 3007, 3069, 3076, 3082, 3109, 3128, 3170, 3183, 3193, 3205, 3216, 3766
Zero-point energy: 6.314 eV
Entropy at 298.15 K (vibrations below 60 cm^-1 counted as 60): 436.2 J/(mol K)
Rotational constants (GHz): 1.706, 0.488, 0.479

**COCBCF, C3H8BFO**

Harmonic vibrations (cm^-1): 75, 110, 113, 189, 235, 317, 338, 510, 584, 637, 807, 964, 1004, 1023, 1052, 1158, 1186, 1202, 1231, 1244, 1261, 1355, 1398, 1432, 1446, 1484, 1500, 1516, 2649, 2939, 2962, 2995, 3021, 3052, 3060, 3142
Zero-point energy: 3.049 eV
Entropy at 298.15 K (vibrations below 60 cm^-1 counted as 60): 360.5 J/(mol K)
Rotational constants (GHz): 11.323, 1.393, 1.269

**CC(=O)NCN(C)[C@@H]1CC[C@@H]2CO[C@H]2C1, C11H20N2O2**

Harmonic vibrations (cm^-1): 20, 35, 54, 72, 83, 109, 152, 211, 239, 246, 275, 298, 335, 358, 369, 411, 445, 450, 475, 503, 547, 557, 608, 628, 642, 705, 792, 821, 866, 869, 909, 936, 952, 963, 978, 1002, 1027, 1033, 1044, 1054, 1062, 1078, 1122, 1130, 1138, 1154, 1165, 1176, 1191, 1207, 1233, 1249, 1259, 1276, 1283, 1303, 1311, 1324, 1342, 1348, 1369, 1378, 1388, 1403, 1424, 1426, 1453, 1467, 1478, 1494, 1496, 1498, 1508, 1514, 1521, 1522, 1540, 1555, 1742, 2927, 2956, 2997, 3025, 3035, 3037, 3042, 3047, 3055, 3062, 3088, 3095, 3096, 3116, 3120, 3125, 3135, 3138, 3154, 3651
Zero-point energy: 8.462 eV
Entropy at 298.15 K (vibrations below 60 cm^-1 counted as 60): 513.6 J/(mol K)
Rotational constants (GHz): 0.957, 0.396, 0.326

**CC(=O)NCN(C)[C@@H]1CC[C@H]2CO[C@H]2C1, C11H20N2O2**

Harmonic vibrations (cm^-1): 23, 35, 45, 73, 89, 108, 158, 183, 208, 253, 266, 290, 322, 354, 389, 395, 428, 454, 460, 493, 524, 594, 625, 664, 687, 754, 790, 829, 852, 865, 882, 907, 957, 984, 994, 1002, 1007, 1045, 1056, 1062, 1065, 1076, 1086, 1107, 1132, 1149, 1158, 1166, 1210, 1218, 1236, 1247, 1270, 1275, 1296, 1304, 1333, 1348, 1350, 1365, 1371, 1388, 1396, 1401, 1408, 1410, 1426, 1455, 1471, 1480, 1488, 1494, 1497, 1499, 1506, 1525, 1526, 1549, 1745, 2952, 2954, 3000, 3025, 3026, 3030, 3040, 3057, 3077, 3078, 3082, 3086, 3094, 3101, 3133, 3139, 3143, 3146, 3174, 3656
Zero-point energy: 8.463 eV
Entropy at 298.15 K (vibrations below 60 cm^-1 counted as 60): 515.1 J/(mol K)
Rotational constants (GHz): 0.893, 0.405, 0.346

**Cc1nn[nH]c1CN, C4H8N4**

Harmonic vibrations (cm^-1): 55, 77, 171, 218, 266, 308, 325, 493, 617, 644, 686, 738, 750, 867, 982, 1005, 1032, 1063, 1068, 1098, 1178, 1206, 1231, 1314, 1334, 1363, 1421, 1430, 1489, 1503, 1514, 1526, 1648, 1663, 3016, 3049, 3067, 3116, 3139, 3507, 3597, 3657
Zero-point energy: 3.622 eV
Entropy at 298.15 K (vibrations below 60 cm^-1 counted as 60): 370.6 J/(mol K)
Rotational constants (GHz): 3.347, 1.810, 1.222